Vibrations (computed, gas phase, harmonic)

CC(C)(C)c1ccc(CN)nn1, C9H15N3

Frequencies (harmonic, cm-1): 32, 49, 78, 162, 196, 234, 254, 266, 280, 320, 328, 331, 348, 379, 406, 455, 484, 542, 587, 652, 684, 792, 818, 855, 865, 876, 950, 958, 966, 993, 1010, 1049, 1055, 1063, 1070, 1114, 1164, 1168, 1189, 1242, 1248, 1273, 1302, 1322, 1380, 1394, 1399, 1416, 1427, 1473, 1484, 1497, 1498, 1507, 1511, 1513, 1532, 1596, 1630, 1664, 3027, 3029, 3033, 3033, 3075, 3100, 3103, 3104, 3111, 3130, 3137, 3206, 3221, 3507, 3595
Zero-point energy: 6.369 eV
Entropy at 298.15 K (vibrations below 60 cm^-1 counted as 60): 455.0 J/(mol K)
Rotational constants (GHz): 2.395, 0.490, 0.454

CC(C)(C)c1ccc(N)nn1, C8H13N3

Frequencies (harmonic, cm-1): 44, 88, 193, 205, 236, 273, 295, 299, 330, 342, 352, 381, 397, 466, 484, 521, 558, 631, 652, 697, 794, 843, 852, 866, 948, 959, 964, 992, 1044, 1050, 1052, 1090, 1124, 1170, 1219, 1246, 1249, 1325, 1331, 1397, 1399, 1408, 1431, 1483, 1487, 1490, 1490, 1506, 1511, 1526, 1600, 1633, 1660, 3028, 3030, 3040, 3104, 3107, 3111, 3112, 3119, 3136, 3185, 3203, 3570, 3685
Zero-point energy: 5.580 eV
Entropy at 298.15 K (vibrations below 60 cm^-1 counted as 60): 422.3 J/(mol K)
Rotational constants (GHz): 2.599, 0.685, 0.615

CC(C)(C)c1ccc(S)nn1, C8H12N2S

Frequencies (harmonic, cm-1): 45, 70, 170, 201, 244, 258, 272, 278, 306, 326, 342, 343, 377, 430, 452, 475, 566, 601, 655, 780, 789, 853, 862, 909, 950, 958, 966, 995, 1049, 1055, 1056, 1089, 1158, 1173, 1194, 1248, 1252, 1315, 1351, 1396, 1399, 1427, 1442, 1484, 1497, 1497, 1507, 1514, 1531, 1580, 1617, 2710, 3028, 3030, 3034, 3101, 3104, 3105, 3112, 3133, 3135, 3196, 3222
Zero-point energy: 5.097 eV
Entropy at 298.15 K (vibrations below 60 cm^-1 counted as 60): 433.4 J/(mol K)
Rotational constants (GHz): 2.591, 0.497, 0.458

CC(C)(C)c1cccnn1, C8H12N2

Frequencies (harmonic, cm-1): 48, 124, 224, 235, 282, 301, 320, 328, 340, 376, 377, 468, 550, 568, 639, 745, 772, 830, 862, 951, 958, 958, 967, 1011, 1033, 1050, 1056, 1067, 1113, 1158, 1174, 1212, 1248, 1271, 1324, 1395, 1396, 1415, 1427, 1469, 1484, 1498, 1498, 1507, 1514, 1532, 1601, 1623, 3027, 3030, 3033, 3101, 3104, 3104, 3112, 3133, 3136, 3192, 3206, 3222
Zero-point energy: 5.127 eV
Entropy at 298.15 K (vibrations below 60 cm^-1 counted as 60): 394.9 J/(mol K)
Rotational constants (GHz): 2.627, 1.007, 0.864